Conformers (calculated, gas phase, atoms numbered as in the SMILES, hydrogens last, machine-learned potential, ±0.1 kcal/mol)

CS(=O)(=O)c1nnc2c(n1)N[C@H](S(C)(=O)=O)N2

conformer: shape | ΔE (kcal/mol)
1: C1-S2-C5-N6 5°; N11-C12-S13-C14 -56° | 0.00
2: C1-S2-C5-N6 133°; N11-C12-S13-C14 -58° | 2.47
3: C1-S2-C5-N6 -3°; N11-C12-S13-C14 75° | 3.13
4: C1-S2-C5-N6 -3°; N11-C12-S13-C14 172° | 3.32

CN(C)[C@H]1CC[C@@H](S)C1

1: C1-N2-C4-C5 64°; C6-C7-S8-H22 60° | 0.00
2: C1-N2-C4-C5 -174°; C6-C7-S8-H22 -64° | 0.23
3: C1-N2-C4-C5 179°; C6-C7-S8-H22 59° | 0.64
4: C1-N2-C4-C5 -60°; C6-C7-S8-H22 178° | 1.60
5: C1-N2-C4-C5 75°; C6-C7-S8-H22 177° | 1.68

CC(C)[C@H](C)[C@H](CBr)c1cnns1

1: C1-C2-C4-C5 62°; C2-C4-C6-C7 -47°; C4-C6-C7-Br8 -55°; C4-C6-C9-C10 -120° | 0.00
2: C1-C2-C4-C5 -176°; C2-C4-C6-C7 179°; C4-C6-C7-Br8 58°; C4-C6-C9-C10 -118° | 0.64
3: C1-C2-C4-C5 68°; C2-C4-C6-C7 -50°; C4-C6-C7-Br8 177°; C4-C6-C9-C10 -120° | 0.87
4: C1-C2-C4-C5 -176°; C2-C4-C6-C7 -173°; C4-C6-C7-Br8 166°; C4-C6-C9-C10 -109° | 1.06
5: C1-C2-C4-C5 40°; C2-C4-C6-C7 -176°; C4-C6-C7-Br8 59°; C4-C6-C9-C10 -107° | 1.53

C#Cn1ncc(OCC)n1

1: C5-C6-O7-C8 180°; C6-O7-C8-C9 -179° | 0.00
2: C5-C6-O7-C8 178°; C6-O7-C8-C9 -79° | 0.52
3: C5-C6-O7-C8 0°; C6-O7-C8-C9 180° | 2.75
4: C5-C6-O7-C8 -3°; C6-O7-C8-C9 -79° | 3.60

C=C[C@H](CC#N)OC=N

1: C1-C2-C3-C4 -113°; C2-C3-C4-C5 -59°; C2-C3-O7-C8 -160°; C3-O7-C8-N9 -1° | 0.00
2: C1-C2-C3-C4 117°; C2-C3-C4-C5 -63°; C2-C3-O7-C8 -160°; C3-O7-C8-N9 -1° | 0.38
3: C1-C2-C3-C4 -8°; C2-C3-C4-C5 -64°; C2-C3-O7-C8 -157°; C3-O7-C8-N9 -1° | 0.96
4: C1-C2-C3-C4 -2°; C2-C3-C4-C5 178°; C2-C3-O7-C8 -84°; C3-O7-C8-N9 4° | 1.32
5: C1-C2-C3-C4 -122°; C2-C3-C4-C5 -178°; C2-C3-O7-C8 65°; C3-O7-C8-N9 -2° | 2.31

CS(=O)(=O)/C=C\C=N\OC(F)(F)F

1: C1-S2-C5-C6 -112°; C5-C6-C7-N8 179°; C7-N8-O9-C10 179°; N8-O9-C10-F11 60° | 0.00
2: C1-S2-C5-C6 180°; C5-C6-C7-N8 180°; C7-N8-O9-C10 180°; N8-O9-C10-F11 -61° | 1.92
3: C1-S2-C5-C6 89°; C5-C6-C7-N8 -59°; C7-N8-O9-C10 -180°; N8-O9-C10-F11 60° | 4.24